Calculated tautomers (isolated molecules, 298.15 K, machine-learned potential, ±2 kJ/mol):

{"tautomer_a": "CC(C)(C)c1ccc(O)[nH]1", "tautomer_b": "CC(C)(C)C1=CCC(O)=N1", "delta_h_a_to_b_kj_per_mol": 2.8, "delta_g_a_to_b_kj_per_mol": 5.3}
{"tautomer_a": "CC(C)(C)c1ccc(O)[nH]1", "tautomer_b": "CC(C)(C)C1=CCC(=O)N1", "delta_h_a_to_b_kj_per_mol": -41.9, "delta_g_a_to_b_kj_per_mol": -41.1}
{"tautomer_a": "CC(C)(C)c1ccc(S)[nH]1", "tautomer_b": "CC(C)(C)C1=CCC(=S)N1", "delta_h_a_to_b_kj_per_mol": 8.8, "delta_g_a_to_b_kj_per_mol": 9.5}
{"tautomer_a": "CC(C)(C)c1ccc(S)[nH]1", "tautomer_b": "CC(C)(C)C1=CCC(S)=N1", "delta_h_a_to_b_kj_per_mol": 37.8, "delta_g_a_to_b_kj_per_mol": 37.5}
{"tautomer_a": "CC(C)c1ccc(C(=O)O)[nH]1", "tautomer_b": "CC(C)C1=NC(C(=O)O)C=C1", "delta_h_a_to_b_kj_per_mol": 78.8, "delta_g_a_to_b_kj_per_mol": 78.7}
{"tautomer_a": "CC(C)c1ccc(C(=O)O)[nH]1", "tautomer_b": "CC(C)C1=NC(=C(O)O)C=C1", "delta_h_a_to_b_kj_per_mol": 104.3, "delta_g_a_to_b_kj_per_mol": 105.3}
{"tautomer_a": "CC(C)c1ccc(C(=O)O)[nH]1", "tautomer_b": "CC(C)=c1ccc(=C(O)O)[nH]1", "delta_h_a_to_b_kj_per_mol": 183.3, "delta_g_a_to_b_kj_per_mol": 179.6}
{"tautomer_a": "CC(C)c1ccc(C(=O)O)[nH]1", "tautomer_b": "CC(C)=C1C=CC(C(=O)O)N1", "delta_h_a_to_b_kj_per_mol": 100.4, "delta_g_a_to_b_kj_per_mol": 99.2}
{"tautomer_a": "CC(C)c1ccc(C(N)=O)[nH]1", "tautomer_b": "CC(C)C1=NC(C(N)=O)C=C1", "delta_h_a_to_b_kj_per_mol": 65.3, "delta_g_a_to_b_kj_per_mol": 66.1}
{"tautomer_a": "CC(C)c1ccc(C(N)=O)[nH]1", "tautomer_b": "CC(C)=C1C=CC(C(N)=O)N1", "delta_h_a_to_b_kj_per_mol": 90.9, "delta_g_a_to_b_kj_per_mol": 89.8}
{"tautomer_a": "CC(C)c1ccc(C(N)=O)[nH]1", "tautomer_b": "CC(C)c1ccc(C(=N)O)[nH]1", "delta_h_a_to_b_kj_per_mol": 54.5, "delta_g_a_to_b_kj_per_mol": 56.1}
{"tautomer_a": "CC(C)c1ccc(C(N)=O)[nH]1", "tautomer_b": "CC(C)=c1ccc(=C(N)O)[nH]1", "delta_h_a_to_b_kj_per_mol": 170.0, "delta_g_a_to_b_kj_per_mol": 167.4}
{"tautomer_a": "CC(C)c1ccc(N)[nH]1", "tautomer_b": "CC(C)C1=CCC(N)=N1", "delta_h_a_to_b_kj_per_mol": 10.5, "delta_g_a_to_b_kj_per_mol": 14.0}
{"tautomer_a": "CC(C)c1ccc(N)[nH]1", "tautomer_b": "CC(C)C1=CCC(=N)N1", "delta_h_a_to_b_kj_per_mol": 20.6, "delta_g_a_to_b_kj_per_mol": 22.9}
{"tautomer_a": "CCc1ccc(NC(C)=O)[nH]1", "tautomer_b": "C=C(O)NC1=NC(CC)=CC1", "delta_h_a_to_b_kj_per_mol": 111.2, "delta_g_a_to_b_kj_per_mol": 115.4}
{"tautomer_a": "CCc1ccc(NC(C)=O)[nH]1", "tautomer_b": "CCC1=CCC(NC(C)=O)=N1", "delta_h_a_to_b_kj_per_mol": 29.6, "delta_g_a_to_b_kj_per_mol": 29.9}
{"tautomer_a": "CCc1ccc(NC(C)=O)[nH]1", "tautomer_b": "CCC1=CCC(N=C(C)O)=N1", "delta_h_a_to_b_kj_per_mol": 50.0, "delta_g_a_to_b_kj_per_mol": 54.1}
{"tautomer_a": "CCc1ccc(NC(C)=O)[nH]1", "tautomer_b": "CCc1ccc(N=C(C)O)[nH]1", "delta_h_a_to_b_kj_per_mol": 44.9, "delta_g_a_to_b_kj_per_mol": 47.3}
{"tautomer_a": "CCc1ccc(O)[nH]1", "tautomer_b": "CCC1=CCC(=O)N1", "delta_h_a_to_b_kj_per_mol": -43.8, "delta_g_a_to_b_kj_per_mol": -42.0}
{"tautomer_a": "CCc1ccc(O)[nH]1", "tautomer_b": "CCC1=CCC(O)=N1", "delta_h_a_to_b_kj_per_mol": 3.6, "delta_g_a_to_b_kj_per_mol": 7.2}
{"tautomer_a": "COC(=O)c1ccc(Br)[nH]1", "tautomer_b": "COC(O)=C1C=CC(Br)=N1", "delta_h_a_to_b_kj_per_mol": 95.1, "delta_g_a_to_b_kj_per_mol": 96.1}
{"tautomer_a": "COC(=O)c1ccc(Br)[nH]1", "tautomer_b": "COC(=O)C1C=CC(Br)=N1", "delta_h_a_to_b_kj_per_mol": 82.7, "delta_g_a_to_b_kj_per_mol": 81.9}
{"tautomer_a": "COC(=O)c1ccc(C(C)(C)C)[nH]1", "tautomer_b": "COC(O)=C1C=CC(C(C)(C)C)=N1", "delta_h_a_to_b_kj_per_mol": 107.5, "delta_g_a_to_b_kj_per_mol": 108.1}
{"tautomer_a": "COC(=O)c1ccc(C(C)(C)C)[nH]1", "tautomer_b": "COC(=O)C1C=CC(C(C)(C)C)=N1", "delta_h_a_to_b_kj_per_mol": 85.8, "delta_g_a_to_b_kj_per_mol": 84.7}
{"tautomer_a": "COC(=O)c1ccc(CC(C)=O)[nH]1", "tautomer_b": "C=C(O)CC1=NC(C(=O)OC)C=C1", "delta_h_a_to_b_kj_per_mol": 128.4, "delta_g_a_to_b_kj_per_mol": 131.8}
{"tautomer_a": "COC(=O)c1ccc(CC(C)=O)[nH]1", "tautomer_b": "C=C(O)CC1=NC(=C(O)OC)C=C1", "delta_h_a_to_b_kj_per_mol": 149.7, "delta_g_a_to_b_kj_per_mol": 153.7}
{"tautomer_a": "COC(=O)c1ccc(CC(C)=O)[nH]1", "tautomer_b": "COC(O)=C1C=CC(C=C(C)O)=N1", "delta_h_a_to_b_kj_per_mol": 104.7, "delta_g_a_to_b_kj_per_mol": 108.1}
{"tautomer_a": "COC(=O)c1ccc(CC(C)=O)[nH]1", "tautomer_b": "COC(=O)C1C=CC(=CC(C)=O)N1", "delta_h_a_to_b_kj_per_mol": 62.6, "delta_g_a_to_b_kj_per_mol": 62.9}
{"tautomer_a": "COC(=O)c1ccc(CO)[nH]1", "tautomer_b": "COC(O)=C1C=CC(CO)=N1", "delta_h_a_to_b_kj_per_mol": 103.9, "delta_g_a_to_b_kj_per_mol": 104.7}
{"tautomer_a": "COC(=O)c1ccc(CO)[nH]1", "tautomer_b": "COC(=O)C1C=CC(CO)=N1", "delta_h_a_to_b_kj_per_mol": 82.2, "delta_g_a_to_b_kj_per_mol": 82.6}
{"tautomer_a": "COC(=O)c1ccc(Cl)[nH]1", "tautomer_b": "COC(O)=C1C=CC(Cl)=N1", "delta_h_a_to_b_kj_per_mol": 93.7, "delta_g_a_to_b_kj_per_mol": 94.7}
{"tautomer_a": "COC(=O)c1ccc(Cl)[nH]1", "tautomer_b": "COC(=O)C1C=CC(Cl)=N1", "delta_h_a_to_b_kj_per_mol": 78.4, "delta_g_a_to_b_kj_per_mol": 77.6}